# Computed electron affinities of radicals (isolated molecules, 298.15 K, ±2 kJ/mol)

radical,anion,electron affinity (kJ/mol)
COOC(C)CC[O],COOC(C)CC[O-],205
C[C]1C(=O)OCC1[SiH3],C[C-]1C(=O)OCC1[SiH3],164
[CH2]S(=O)(=O)C1NC(=O)C1C#N,[CH2-]S(=O)(=O)C1NC(=O)C1C#N,316
CS(=O)(=O)[C]1NC(=O)C1C#N,CS(=O)(=O)[C-]1NC(=O)C1C#N,265
CS(=O)(=O)C1[N]C(=O)C1C#N,CS(=O)(=O)C1[N-]C(=O)C1C#N,414
CS(=O)(=O)C1NC(=O)[C]1C#N,CS(=O)(=O)C1NC(=O)[C-]1C#N,343
CSCOC(=O)[N]CC(F)(F)F,CSCOC(=O)[N-]CC(F)(F)F,336